## Heats of reaction (computed, gas phase, 298.15 K, ±0.02 eV)

reaction                                                         reaction enthalpy (eV)  ΔG (eV)
C=C=CF + propionic acid, CCC(=O)O -> O=C(O)CC=C=CF + methane, C  -0.139                  -0.060
O=CC=CCF -> O=CC=C=CF + hydrogen, [H][H]                         1.961                   1.568
OB(O)CC(Cl)=CBr -> OB(O)C=C=CBr + hydrogen chloride, Cl          1.050                   0.561
OB(O)CC=CC1CC1 -> OB(O)C=C=CC1CC1 + hydrogen, [H][H]             1.578                   1.180
[SiH3]C(Br)C(Br)=CCl -> [SiH3]C=C=CCl + bromine, BrBr            1.543                   1.020
CC(Br)CC=C=O -> C=CCC=C=O + hydrogen bromide, Br                 0.873                   0.408
propyne, C#CC + CC=C=O -> CC#CC=C=O + methane, C                 -0.309                  -0.295